Computed reaction energies (isolated molecules, 298.15 K, ±0.03 eV):

| reaction | ΔH (eV) | ΔG (eV) |
| --- | --- | --- |
| OCC1CCOCC1 + chlorine (ClCl) → OC(Cl)C1CCOCC1 + hydrogen chloride (Cl) | -1.509 | -1.474 |
| OCC1CCOCC1 + chlorine (ClCl) → OCC1CCOCC1Cl + hydrogen chloride (Cl) | -1.372 | -1.346 |
| OCC1CCOCC1 + methane (C) → CC1CCOCC1 + methanol (CO) | 0.325 | 0.250 |
| OCC1CCOCC1 → O=CC1CCOCC1 + hydrogen ([H][H]) | 0.751 | 0.372 |
| OCC1CCOCC1 → C=C1CCOCC1 + water (O) | 0.305 | -0.171 |
| C=C(C)C1=NCCO1 + water (O) → CC(CO)C1=NCCO1 | -0.448 | 0.056 |
| C=C(C)C1=NCCO1 + hydrogen bromide (Br) → CC(C)(Br)C1=NCCO1 | -0.733 | -0.242 |
| C=C(C)C1=NCCO1 + hydrogen ([H][H]) → CC(C)C1=NCCO1 | -1.261 | -0.883 |
| C=C(C)C1=NCCO1 + hydrogen bromide (Br) → CC(CBr)C1=NCCO1 | -0.671 | -0.203 |
| C=C(C)C1=NCCO1 + methane (C) → propene (C=CC) + CC1=NCCO1 | 0.188 | 0.090 |
| C=C(C)C1=NCCO1 + chlorine (ClCl) → C=C(C)C1=NCC(Cl)O1 + hydrogen chloride (Cl) | -1.401 | -1.357 |
| C=C(C)C1=NCCO1 + water (O) → CC(C)(O)C1=NCCO1 | -0.599 | -0.108 |
| C=C(C)C1=NCCO1 + hydrogen ([H][H]) → C=C(C)C1NCCO1 | -0.411 | -0.028 |
| CC(=O)C1=NCCO1 + hydrogen ([H][H]) → CC(O)C1=NCCO1 | -0.832 | -0.427 |
| CC(=O)C1=NCCO1 + hydroxylamine (NO) → CC(=NO)C1=NCCO1 + water (O) | -0.593 | -0.478 |
| CC(=O)C1=NCCO1 + methane (C) → ethane (CC) + O=CC1=NCCO1 | 0.452 | 0.434 |
| CC(=O)C1=NCCO1 + methanol (CO) → COC(C)(O)C1=NCCO1 | -0.519 | 0.071 |
| CC(=O)C1=NCCO1 + hydrogen cyanide (C#N) → CC(O)(C#N)C1=NCCO1 | -0.553 | -0.034 |
| CC(=O)C1=NCCO1 + water (O) → CC(O)(O)C1=NCCO1 | -0.322 | 0.209 |
| CC(=O)C1=NCCO1 + chlorine (ClCl) → O=C(CCl)C1=NCCO1 + hydrogen chloride (Cl) | -1.030 | -1.000 |
| CC(=O)C1=NCCO1 + hydrogen ([H][H]) → CC(=O)C1NCCO1 | -0.576 | -0.165 |
| CC(=O)CC1=NCCO1 + hydrogen cyanide (C#N) → CC(O)(C#N)CC1=NCCO1 | -0.667 | -0.140 |
| CC(=O)CC1=NCCO1 + hydrogen ([H][H]) → CC(O)CC1=NCCO1 | -0.805 | -0.388 |
| CC(=O)CC1=NCCO1 + hydroxylamine (NO) → CC(CC1=NCCO1)=NO + water (O) | -0.477 | -0.421 |
| CC(=O)CC1=NCCO1 + water (O) → CC(O)(O)CC1=NCCO1 | -0.417 | 0.124 |
| CC(=O)CC1=NCCO1 + methylamine (CN) → CN=C(C)CC1=NCCO1 + water (O) | -0.043 | 0.009 |
| CC(=O)CC1=NCCO1 + chlorine (ClCl) → CC(=O)CC1=NCC(Cl)O1 + hydrogen chloride (Cl) | -1.407 | -1.352 |
| CC(=O)CC1=NCCO1 + methanol (CO) → COC(C)(O)CC1=NCCO1 | -0.561 | 0.044 |
| CC(=O)CC1=NCCO1 + hydrogen ([H][H]) → CC(=O)CC1NCCO1 | -0.541 | -0.126 |
| CC(=O)OC1=NCCO1 + hydrogen ([H][H]) → CC(=O)OC1NCCO1 | -0.839 | -0.441 |
| CC(=O)OC1=NCCO1 + chlorine (ClCl) → CC(=O)OC1=NC(Cl)CO1 + hydrogen chloride (Cl) | -1.327 | -1.290 |
| CC(=O)OC1=NCCO1 + chlorine (ClCl) → O=C(CCl)OC1=NCCO1 + hydrogen chloride (Cl) | -0.923 | -0.866 |
| CC(=O)OC1=NCCO1 + water (O) → acetic acid (CC(=O)O) + OC1=NCCO1 | -0.331 | -0.377 |
| CC(=O)OC1=NCCO1 + methane (C) → ethane (CC) + O=COC1=NCCO1 | 0.410 | 0.367 |
| CC(C)(C)C1=NCCO1 + hydrogen ([H][H]) → CC(C)(C)C1NCCO1 | -0.435 | -0.041 |
| CC(C)(C)C1=NCCO1 + chlorine (ClCl) → CC(C)(CCl)C1=NCCO1 + hydrogen chloride (Cl) | -1.234 | -1.204 |
| CC(C)(C)C1=NCCO1 + chlorine (ClCl) → CC(C)(C)C1=NC(Cl)CO1 + hydrogen chloride (Cl) | -1.363 | -1.325 |
| CC(C)(C)C1=NCCO1 + methane (C) → isobutane (CC(C)C) + CC1=NCCO1 | 0.176 | 0.085 |